# Calculated vibrations (gas phase, harmonic)

## C=C(C)CC(=O)COC(F)(F)F, C7H9F3O2

Vibrational wavenumbers, cm⁻¹: 20, 28, 49, 79, 112, 140, 159, 190, 228, 373, 378, 410, 437, 445, 493, 517, 605, 629, 638, 684, 718, 814, 843, 898, 928, 958, 986, 1021, 1046, 1078, 1108, 1153, 1199, 1247, 1266, 1281, 1306, 1319, 1331, 1405, 1420, 1452, 1477, 1489, 1491, 1502, 1703, 1777, 3033, 3062, 3074, 3094, 3133, 3137, 3141, 3147, 3238
Zero-point energy: 98.5 kcal/mol
Entropy at 298.15 K (vibrations below 60 cm^-1 counted as 60): 468.4 J/(mol K)
Rotational constants (GHz): 1.531, 0.552, 0.464

## C=CCC(=O)CC#N, C6H7NO

Vibrational wavenumbers, cm⁻¹: 56, 61, 99, 154, 217, 345, 356, 407, 493, 513, 578, 659, 784, 922, 930, 961, 966, 982, 1023, 1098, 1189, 1218, 1278, 1302, 1311, 1328, 1447, 1458, 1479, 1688, 1784, 2300, 3060, 3066, 3125, 3137, 3148, 3160, 3244
Zero-point energy: 73.4 kcal/mol
Entropy at 298.15 K (vibrations below 60 cm^-1 counted as 60): 385.1 J/(mol K)
Rotational constants (GHz): 2.195, 2.057, 1.203

## C=CCC(=O)CC(F)F, C6H8F2O

Vibrational wavenumbers, cm⁻¹: 30, 43, 76, 92, 168, 220, 326, 364, 402, 486, 540, 559, 590, 692, 864, 884, 930, 947, 958, 1022, 1051, 1073, 1121, 1153, 1184, 1238, 1258, 1301, 1324, 1349, 1403, 1438, 1456, 1465, 1478, 1688, 1777, 3051, 3057, 3113, 3118, 3139, 3145, 3167, 3241
Zero-point energy: 82.9 kcal/mol
Entropy at 298.15 K (vibrations below 60 cm^-1 counted as 60): 411.3 J/(mol K)
Rotational constants (GHz): 2.524, 0.903, 0.797

## C=CCC(=O)CC1CC1, C8H12O

Vibrational wavenumbers, cm⁻¹: 33, 47, 76, 90, 159, 223, 317, 351, 388, 414, 540, 566, 690, 776, 812, 830, 860, 906, 915, 940, 959, 969, 1002, 1025, 1052, 1073, 1078, 1134, 1146, 1176, 1201, 1231, 1251, 1263, 1303, 1322, 1353, 1432, 1454, 1461, 1476, 1480, 1522, 1687, 1776, 3013, 3053, 3056, 3116, 3141, 3142, 3147, 3164, 3186, 3229, 3237, 3242
Zero-point energy: 113.6 kcal/mol
Entropy at 298.15 K (vibrations below 60 cm^-1 counted as 60): 414.0 J/(mol K)
Rotational constants (GHz): 2.655, 0.927, 0.795

## C=CCC(=O)CC=[N+]=[N-], C6H8N2O

Vibrational wavenumbers, cm⁻¹: 24, 47, 68, 96, 190, 239, 248, 365, 399, 450, 506, 533, 562, 618, 710, 799, 903, 934, 951, 959, 1024, 1042, 1095, 1180, 1199, 1231, 1278, 1299, 1315, 1325, 1425, 1456, 1461, 1482, 1687, 1772, 2122, 3056, 3058, 3118, 3128, 3140, 3160, 3237, 3246
Zero-point energy: 83.1 kcal/mol
Entropy at 298.15 K (vibrations below 60 cm^-1 counted as 60): 412.7 J/(mol K)
Rotational constants (GHz): 1.907, 1.402, 0.894